## Reaction enthalpies from bond strengths (calculated, gas phase, 298.15 K, bond dissociation enthalpies in kcal/mol, machine-learned potential, ±0.5 kcal/mol)

NC(=O)c1conn1 + O -> O=C(O)c1conn1 + N: ΔH 5.0 kcal/mol
  broken: C-N in NC(=O)c1conn1 103.3, O-H in O 118.6
  formed: C-O in O=C(O)c1conn1 109.7, N-H in N 107.2